Conformers (calculated, gas phase, atoms numbered as in the SMILES, hydrogens last, from a machine-learned potential, ±0.004 eV):

**CS[C@@H]1C[C@H]1/C=C\CN**

| conformer | shape | ΔE (eV) |
| --- | --- | --- |
| 1 | C1-S2-C3-C4 143°; C4-C5-C6-C7 -149°; C6-C7-C8-N9 -114°; C7-C8-N9-H21 -63° | 0.000 |
| 2 | C1-S2-C3-C4 -77°; C4-C5-C6-C7 132°; C6-C7-C8-N9 -129°; C7-C8-N9-H21 -177° | 0.063 |
| 3 | C1-S2-C3-C4 -77°; C4-C5-C6-C7 144°; C6-C7-C8-N9 130°; C7-C8-N9-H21 -65° | 0.080 |
| 4 | C1-S2-C3-C4 143°; C4-C5-C6-C7 -57°; C6-C7-C8-N9 119°; C7-C8-N9-H21 62° | 0.083 |
| 5 | C1-S2-C3-C4 -74°; C4-C5-C6-C7 -58°; C6-C7-C8-N9 121°; C7-C8-N9-H21 -53° | 0.085 |

**CS[C@@H]1C[C@@H]1/C=C/S(C)(=O)=O**

| conformer | shape | ΔE (eV) |
| --- | --- | --- |
| 1 | C1-S2-C3-C4 144°; C4-C5-C6-C7 142°; C6-C7-S8-C9 111° | 0.000 |
| 2 | C1-S2-C3-C4 145°; C4-C5-C6-C7 142°; C6-C7-S8-C9 -112° | 0.018 |
| 3 | C1-S2-C3-C4 145°; C4-C5-C6-C7 -11°; C6-C7-S8-C9 112° | 0.043 |
| 4 | C1-S2-C3-C4 -74°; C4-C5-C6-C7 146°; C6-C7-S8-C9 -109° | 0.053 |

**CS[C@@H]1C[C@H]1/C=C\S(C)(=O)=O**

| conformer | shape | ΔE (eV) |
| --- | --- | --- |
| 1 | C1-S2-C3-C4 140°; C4-C5-C6-C7 -155°; C6-C7-S8-C9 81° | 0.000 |
| 2 | C1-S2-C3-C4 -77°; C4-C5-C6-C7 -156°; C6-C7-S8-C9 -74° | 0.066 |
| 3 | C1-S2-C3-C4 -74°; C4-C5-C6-C7 -142°; C6-C7-S8-C9 83° | 0.092 |

**CS/C=C/[C@@H]1C[C@H]1B(O)O**

| conformer | shape | ΔE (eV) |
| --- | --- | --- |
| 1 | C1-S2-C3-C4 -139°; C3-C4-C5-C6 -151°; C6-C7-B8-O9 -153°; C7-B8-O9-H20 0°; C7-B8-O10-H21 179° | 0.000 |
| 2 | C1-S2-C3-C4 145°; C3-C4-C5-C6 -18°; C6-C7-B8-O9 -147°; C7-B8-O9-H20 0°; C7-B8-O10-H21 180° | 0.051 |
| 3 | C1-S2-C3-C4 -138°; C3-C4-C5-C6 -149°; C6-C7-B8-O9 -150°; C7-B8-O9-H20 -179°; C7-B8-O10-H21 179° | 0.122 |
| 4 | C1-S2-C3-C4 137°; C3-C4-C5-C6 -147°; C6-C7-B8-O9 -149°; C7-B8-O9-H20 -180°; C7-B8-O10-H21 180° | 0.122 |
| 5 | C1-S2-C3-C4 -145°; C3-C4-C5-C6 -27°; C6-C7-B8-O9 -149°; C7-B8-O9-H20 -180°; C7-B8-O10-H21 179° | 0.184 |

**CS/C=C\[C@@H]1C[C@@H]1B(O)O**

| conformer | shape | ΔE (eV) |
| --- | --- | --- |
| 1 | C1-S2-C3-C4 153°; C3-C4-C5-C6 -159°; C6-C7-B8-O9 164°; C7-B8-O9-H20 2°; C7-B8-O10-H21 -179° | 0.000 |
| 2 | C1-S2-C3-C4 -67°; C3-C4-C5-C6 -159°; C6-C7-B8-O9 159°; C7-B8-O9-H20 1°; C7-B8-O10-H21 -179° | 0.068 |
| 3 | C1-S2-C3-C4 161°; C3-C4-C5-C6 -156°; C6-C7-B8-O9 -166°; C7-B8-O9-H20 4°; C7-B8-O10-H21 6° | 0.135 |
| 4 | C1-S2-C3-C4 -65°; C3-C4-C5-C6 -161°; C6-C7-B8-O9 161°; C7-B8-O9-H20 -179°; C7-B8-O10-H21 -179° | 0.178 |

**CS/C=C\[C@@H]1C[C@H]1B(O)O**

| conformer | shape | ΔE (eV) |
| --- | --- | --- |
| 1 | C1-S2-C3-C4 154°; C3-C4-C5-C6 -154°; C6-C7-B8-O9 26°; C7-B8-O9-H20 178°; C7-B8-O10-H21 0° | 0.000 |
| 2 | C1-S2-C3-C4 -151°; C3-C4-C5-C6 -143°; C6-C7-B8-O9 -152°; C7-B8-O9-H20 0°; C7-B8-O10-H21 179° | 0.003 |
| 3 | C1-S2-C3-C4 -150°; C3-C4-C5-C6 -143°; C6-C7-B8-O9 -146°; C7-B8-O9-H20 -180°; C7-B8-O10-H21 1° | 0.040 |